Acidities of OCCc1c[nH]nn1 (calculated, isolated molecules, 298.15 K, machine-learned potential, ±1.9 kJ/mol)

ion formed,atom,deprotonation enthalpy (kJ/mol)
OCCc1c[n-]nn1,N,1401.2
[O-]CCc1c[nH]nn1,O,1540.5